# Computed bonds broken and formed (isolated molecules, 298.15 K, bond dissociation enthalpies in kcal/mol, ±0.5 kcal/mol)

C=CC1CCN(F)C(=O)C1 + S → C=CC1CCN(S)C(=O)C1 + F
Broken: N-F in C=CC1CCN(F)C(=O)C1 71.8, S-H in S 90.9
Formed: N-S in C=CC1CCN(S)C(=O)C1 68.7, F-H in F 136.3
ΔH = 162.7 - 205.0 = -42.3 kcal/mol

C=CC1CCN(N)C(=O)C1 + Br → C=CC1CCN(Br)C(=O)C1 + N
Broken: N-N in C=CC1CCN(N)C(=O)C1 75.4, Br-H in Br 87.2
Formed: N-Br in C=CC1CCN(Br)C(=O)C1 53.9, N-H in N 107.2
ΔH = 162.6 - 161.1 = 1.5 kcal/mol